Geometry of CC(C)(C)C[C@@H](CN)CC(=O)O, C9H19NO2 (calculated, gas phase, Å, at the energy minimum):

31
C9H19NO2
H -1.67 2.21 -0.59
H -2.46 -0.44 3.30
H -0.11 -2.34 1.99
C -0.33 -0.23 -0.74
C 1.52 -2.34 0.67
H -1.35 -0.37 -1.11
H -2.37 -1.07 1.05
N -1.54 -0.50 2.87
C -1.65 -0.33 1.42
O 2.42 -1.54 0.67
C 0.08 -2.06 0.96
H 2.22 0.56 -1.41
H 2.69 -3.75 0.29
O 1.73 -3.66 0.42
H -1.15 1.25 -2.88
H 1.89 1.21 0.19
H -0.25 3.25 -0.75
H 2.00 2.30 -1.20
C -0.30 -0.59 0.75
C 0.16 1.17 -1.14
H -0.99 0.25 3.26
H -2.01 0.65 1.12
H 0.29 -0.95 -1.29
H 0.46 0.01 1.26
H 0.27 2.30 -2.99
C -0.08 1.33 -2.64
C 1.65 1.32 -0.87
H -0.54 -2.71 0.33
C -0.60 2.27 -0.41
H -0.43 2.23 0.67
H 0.44 0.56 -3.21

Rotational constants (GHz): 1.017, 0.646, 0.465